## Reaction thermochemistry, computed (isolated molecules, 298.15 K, ±3 kJ/mol)

| reaction | type | ΔH (kJ/mol) |
| --- | --- | --- |
| CSc1cc(N)c[nH]1 + chlorine, ClCl → CSc1[nH]cc(N)c1Cl + hydrogen chloride, Cl | chlorination of the aromatic ring | -120.7 |
| CSc1cc(N)c[nH]1 + nitric acid, O[N+](=O)[O-] → CSc1[nH]cc(N)c1[N+](=O)[O-] + water, O | nitration of the aromatic ring with nitric acid | -136.7 |
| CSc1cc[nH]c1 + nitric acid, O[N+](=O)[O-] → CSc1cc[nH]c1[N+](=O)[O-] + water, O | nitration of the aromatic ring with nitric acid | -123.7 |
| CSc1cc[nH]c1 + hydrogen peroxide, OO → CS(=O)c1cc[nH]c1 + water, O | oxidation of the sulfur atom with hydrogen peroxide | -213.3 |
| CSc1ccnnn1 + hydrogen peroxide, OO → CS(=O)c1ccnnn1 + water, O | oxidation of the sulfur atom with hydrogen peroxide | -193.3 |
| CSc1ccnnn1 + chlorine, ClCl → CSc1cc(Cl)nnn1 + hydrogen chloride, Cl | chlorination of the aromatic ring | -120.6 |
| CSc1ccns1 + chlorine, ClCl → CSc1cc(Cl)ns1 + hydrogen chloride, Cl | chlorination of the aromatic ring | -121.5 |
| CSc1ccns1 + nitric acid, O[N+](=O)[O-] → CSc1cc([N+](=O)[O-])ns1 + water, O | nitration of the aromatic ring with nitric acid | -108.7 |